Calculated acidities of C=CCC(=NO)C(C)C (gas phase, 298.15 K, ±2 kJ/mol):

ion formed	atom	deprotonation enthalpy (kJ/mol)
C=CCC(=N[O-])C(C)C	O	1511